**Bond strengths of CC(CN)c1nnco1 (computed, gas phase, 298.15 K, from a machine-learned potential, ±0.5 kcal/mol)**

bond,radicals formed,bond dissociation enthalpy (kcal/mol)
C-C,C[CH]c1nnco1 + [CH2]N,72.6
C-C,methyl radical ([CH3]) + NC[CH]c1nnco1,81.5
C-N,[CH2]C(C)c1nnco1 + amino radical ([NH2]),88.5
C-H,C[C](CN)c1nnco1 + hydrogen atom ([H]),88.5
C-H,CC([CH]N)c1nnco1 + hydrogen atom ([H]),92.8
N-H,CC(C[NH])c1nnco1 + hydrogen atom ([H]),100.7
C-H,[CH2]C(CN)c1nnco1 + hydrogen atom ([H]),102.8
C-C,C[CH]CN + [c]1nnco1,116.3
C-H,CC(CN)c1nn[c]o1 + hydrogen atom ([H]),120.7